Bond lengths and angles, calculated (gas phase, atoms numbered as in the SMILES, hydrogens last):

C[S@](=O)[C@@H]1CC[C@@H]1CN

| bond | length (Å) |
| --- | --- |
| C1-S2 | 1.795 |
| S2=O3 | 1.488 |
| S2-C4 | 1.801 |
| C4-C5 | 1.548 |
| C5-C6 | 1.544 |
| C6-C7 | 1.543 |
| C7-C8 | 1.513 |
| C8-N9 | 1.458 |
| C7-C4 | 1.554 |

| angle | value (degrees) |
| --- | --- |
| C1-S2-O3 | 105.7 |
| C1-S2-C4 | 95.8 |
| O3-S2-C4 | 107.5 |
| S2-C4-C5 | 110.7 |
| S2-C4-C7 | 112.9 |
| C5-C4-C7 | 88.2 |
| C4-C5-C6 | 88.8 |
| C5-C6-C7 | 88.7 |
| C6-C7-C8 | 119.5 |
| C6-C7-C4 | 88.6 |
| C8-C7-C4 | 121.2 |
| C7-C8-N9 | 110.4 |

CN(CCl)c1nnn(/C=N/O)n1

| bond | length (Å) |
| --- | --- |
| C1-N2 | 1.455 |
| N2-C3 | 1.414 |
| C3-Cl4 | 1.824 |
| N2-C5 | 1.371 |
| C5:N6 | 1.362 |
| N6:N7 | 1.301 |
| N7:N8 | 1.326 |
| N8-C9 | 1.396 |
| C9=N10 | 1.269 |
| N10-O11 | 1.393 |
| N8:N12 | 1.336 |
| N12:C5 | 1.325 |

| angle | value (degrees) |
| --- | --- |
| C1-N2-C3 | 117.2 |
| C1-N2-C5 | 116.4 |
| C3-N2-C5 | 116.7 |
| N2-C3-Cl4 | 113.1 |
| N2-C5-N6 | 123.1 |
| N2-C5-N12 | 123.8 |
| N6-C5-N12 | 113.2 |
| C5-N6-N7 | 105.7 |
| N6-N7-N8 | 106.4 |
| N7-N8-C9 | 119.9 |
| N7-N8-N12 | 114.3 |
| C9-N8-N12 | 125.8 |
| N8-C9-N10 | 119.6 |
| C9-N10-O11 | 109.3 |

CCCOS(=O)(=O)OC

| bond | length (Å) |
| --- | --- |
| C1-C2 | 1.521 |
| C2-C3 | 1.509 |
| C3-O4 | 1.454 |
| O4-S5 | 1.567 |
| S5=O6 | 1.414 |
| S5=O7 | 1.413 |
| S5-O8 | 1.571 |
| O8-C9 | 1.442 |

| angle | value (degrees) |
| --- | --- |
| C1-C2-C3 | 112.8 |
| C2-C3-O4 | 107.0 |
| C3-O4-S5 | 116.5 |
| O4-S5-O6 | 105.3 |
| O4-S5-O7 | 110.0 |
| O4-S5-O8 | 102.1 |
| O6-S5-O7 | 122.7 |
| O6-S5-O8 | 109.8 |
| O7-S5-O8 | 105.1 |
| S5-O8-C9 | 116.0 |

O=C[C@H](/C=C/OC(F)(F)F)Cc1ccccc1

| bond | length (Å) |
| --- | --- |
| O1=C2 | 1.205 |
| C2-C3 | 1.512 |
| C3-C4 | 1.493 |
| C4=C5 | 1.324 |
| C5-O6 | 1.388 |
| O6-C7 | 1.345 |
| C7-F8 | 1.317 |
| C7-F9 | 1.335 |
| C7-F10 | 1.335 |
| C3-C11 | 1.551 |
| C11-C12 | 1.502 |
| C12:C13 | 1.395 |
| C13:C14 | 1.390 |
| C14:C15 | 1.391 |
| C15:C16 | 1.390 |
| C16:C17 | 1.391 |
| C17:C12 | 1.393 |

| angle | value (degrees) |
| --- | --- |
| O1-C2-C3 | 124.9 |
| C2-C3-C4 | 112.2 |
| C2-C3-C11 | 107.5 |
| C4-C3-C11 | 112.3 |
| C3-C4-C5 | 121.7 |
| C4-C5-O6 | 119.8 |
| C5-O6-C7 | 115.4 |
| O6-C7-F8 | 108.1 |
| O6-C7-F9 | 112.3 |
| O6-C7-F10 | 112.2 |
| F8-C7-F9 | 108.7 |
| F8-C7-F10 | 108.7 |
| F9-C7-F10 | 106.8 |
| C3-C11-C12 | 111.7 |